## Heats of reaction, calculated (isolated molecules, 298.15 K, ±0.019 to 0.04 eV)

{"reaction": "OCCC=CC(CCO)=NO + water, O → O=C(C=CCCO)CCO + hydroxylamine, NO", "type": "reverse of the oxime formation", "delta_h_ev": 0.412, "delta_g_ev": 0.350}
{"reaction": "C=CC(=O)C=CCCO + water, O → O=C(C=CCCO)CCO", "type": "reverse of the loss of water", "delta_h_ev": -0.460, "delta_g_ev": -0.006}
{"reaction": "OCCC=CC(O)CCO → O=C(C=CCCO)CCO + hydrogen, [H][H]", "type": "reverse of the hydrogenation of the C=O bond", "delta_h_ev": 0.502, "delta_g_ev": 0.077}
{"reaction": "C=CC=CC(=O)CCO + water, O → O=C(C=CCCO)CCO", "type": "reverse of the loss of water", "delta_h_ev": -0.207, "delta_g_ev": 0.262}
{"reaction": "Clc1ccc2ccc3c(c2c1)NCCCC3 + hydrogen chloride, Cl → c1ccc2c3c(ccc2c1)CCCCN3 + chlorine, ClCl", "type": "reverse of the chlorination of the aromatic ring", "delta_h_ev": 1.289, "delta_g_ev": 1.265}
{"reaction": "O=[N+]([O-])c1cccc2c3c(ccc12)CCCCN3 + water, O → c1ccc2c3c(ccc2c1)CCCCN3 + nitric acid, O[N+](=O)[O-]", "type": "reverse of the nitration of the aromatic ring with nitric acid", "delta_h_ev": 1.168, "delta_g_ev": 1.104}
{"reaction": "ClC1CCCNc2c1ccc1ccccc21 + hydrogen chloride, Cl → c1ccc2c3c(ccc2c1)CCCCN3 + chlorine, ClCl", "type": "reverse of the chlorination of a saturated carbon", "delta_h_ev": 1.280, "delta_g_ev": 1.250}
{"reaction": "Clc1cccc2c3c(ccc12)CCCCN3 + hydrogen chloride, Cl → c1ccc2c3c(ccc2c1)CCCCN3 + chlorine, ClCl", "type": "reverse of the chlorination of the aromatic ring", "delta_h_ev": 1.271, "delta_g_ev": 1.245}
{"reaction": "C#CCC(=O)c1ccc([N+](=O)[O-])c(S)c1 + water, O → C#CCC(=O)c1cccc(S)c1 + nitric acid, O[N+](=O)[O-]", "type": "reverse of the nitration of the aromatic ring with nitric acid", "delta_h_ev": 1.125, "delta_g_ev": 1.042}
{"reaction": "C#CCC(O)c1cccc(S)c1 → C#CCC(=O)c1cccc(S)c1 + hydrogen, [H][H]", "type": "reverse of the hydrogenation of the C=O bond", "delta_h_ev": 0.669, "delta_g_ev": 0.296}
{"reaction": "C#CCC(O)(C#N)c1cccc(S)c1 → C#CCC(=O)c1cccc(S)c1 + hydrogen cyanide, C#N", "type": "reverse of the addition of hydrogen cyanide to the carbonyl group", "delta_h_ev": 0.412, "delta_g_ev": -0.078}
{"reaction": "C#CCC=O + Cc1cccc(S)c1 → C#CCC(=O)c1cccc(S)c1 + methane, C", "type": "reverse of the exchange of groups with methane", "delta_h_ev": -0.427, "delta_g_ev": -0.266}
{"reaction": "CC(CCO)C1CC=CCC1 → C=CC(C)CCO + 1,3-butadiene, C=CC=C", "type": "reverse of the Diels-Alder reaction with 1,3-butadiene", "delta_h_ev": 1.607, "delta_g_ev": 0.968}
{"reaction": "CC(CCO)CCO → C=CC(C)CCO + water, O", "type": "reverse of the addition of water to the C=C bond", "delta_h_ev": 0.329, "delta_g_ev": -0.188}
{"reaction": "CC(CCO)C(Br)CBr → C=CC(C)CCO + bromine, BrBr", "type": "reverse of the addition of bromine to the C=C bond", "delta_h_ev": 1.218, "delta_g_ev": 0.742}
{"reaction": "CC(O)C(C)CCO → C=CC(C)CCO + water, O", "type": "reverse of the addition of water to the C=C bond", "delta_h_ev": 0.523, "delta_g_ev": -0.003}
{"reaction": "ONC1CC(Cl)CCC1Cl + hydrogen chloride, Cl → ONC1CCCCC1Cl + chlorine, ClCl", "type": "reverse of the chlorination of a saturated carbon", "delta_h_ev": 1.337, "delta_g_ev": 1.320}
{"reaction": "ONC1C=CCCC1 + hydrogen chloride, Cl → ONC1CCCCC1Cl", "type": "reverse of the loss of hydrogen chloride", "delta_h_ev": -0.758, "delta_g_ev": -0.275}
{"reaction": "ONC1=CCCCC1 + hydrogen chloride, Cl → ONC1CCCCC1Cl", "type": "reverse of the loss of hydrogen chloride", "delta_h_ev": -0.647, "delta_g_ev": -0.158}
{"reaction": "ONC1CCCCC1O + hydrogen chloride, Cl → ONC1CCCCC1Cl + water, O", "type": "reverse of the exchange of chlorine for hydroxyl", "delta_h_ev": -0.259, "delta_g_ev": -0.287}
{"reaction": "CC(=O)C=C(O)COCCl + hydrogen chloride, Cl → COCC(O)=CC(C)=O + chlorine, ClCl", "type": "reverse of the chlorination of a saturated carbon", "delta_h_ev": 1.366, "delta_g_ev": 1.323}
{"reaction": "COCC(O)(Br)C(Br)C(C)=O → COCC(O)=CC(C)=O + bromine, BrBr", "type": "reverse of the addition of bromine to the C=C bond", "delta_h_ev": 0.717, "delta_g_ev": 0.197}
{"reaction": "CN=C(C)C=C(O)COC + water, O → COCC(O)=CC(C)=O + methylamine, CN", "type": "reverse of the imine formation with methylamine", "delta_h_ev": 0.034, "delta_g_ev": -0.026}
{"reaction": "COCC1(O)CC=CCC1C(C)=O → COCC(O)=CC(C)=O + 1,3-butadiene, C=CC=C", "type": "reverse of the Diels-Alder reaction with 1,3-butadiene", "delta_h_ev": 1.250, "delta_g_ev": 0.581}
{"reaction": "NC(=O)C(Cl)OCC1CC1 + hydrogen chloride, Cl → NC(=O)COCC1CC1 + chlorine, ClCl", "type": "reverse of the chlorination of a saturated carbon", "delta_h_ev": 1.317, "delta_g_ev": 1.283}
{"reaction": "CC(C)COCC(N)=O → NC(=O)COCC1CC1 + hydrogen, [H][H]", "type": "reverse of the opening of the three-membered ring with hydrogen", "delta_h_ev": 1.653, "delta_g_ev": 1.310}
{"reaction": "CCCCOCC(N)=O → NC(=O)COCC1CC1 + hydrogen, [H][H]", "type": "reverse of the opening of the three-membered ring with hydrogen", "delta_h_ev": 1.574, "delta_g_ev": 1.243}
{"reaction": "ammonia, N + O=C(O)COCC1CC1 → NC(=O)COCC1CC1 + water, O", "type": "reverse of the hydrolysis of the C(=O)-N bond", "delta_h_ev": -0.173, "delta_g_ev": -0.187}
{"reaction": "CC(O)CCC(O)=S → CC(=O)CCC(O)=S + hydrogen, [H][H]", "type": "reverse of the hydrogenation of the C=O bond", "delta_h_ev": 0.574, "delta_g_ev": 0.162}
{"reaction": "CC(O)(C#N)CCC(O)=S → CC(=O)CCC(O)=S + hydrogen cyanide, C#N", "type": "reverse of the addition of hydrogen cyanide to the carbonyl group", "delta_h_ev": 0.356, "delta_g_ev": -0.181}
{"reaction": "CC(=O)CC(Cl)C(O)=S + hydrogen chloride, Cl → CC(=O)CCC(O)=S + chlorine, ClCl", "type": "reverse of the chlorination of a saturated carbon", "delta_h_ev": 1.113, "delta_g_ev": 1.088}
{"reaction": "CC(CCC(O)=S)=NO + water, O → CC(=O)CCC(O)=S + hydroxylamine, NO", "type": "reverse of the oxime formation", "delta_h_ev": 0.374, "delta_g_ev": 0.326}
{"reaction": "propyne, C#CC + CC(C)=S → CC#CC(C)=S + methane, C", "type": "reverse of the exchange of groups with methane", "delta_h_ev": -0.241, "delta_g_ev": -0.243}
{"reaction": "CC(=S)C#CCCl + hydrogen chloride, Cl → CC#CC(C)=S + chlorine, ClCl", "type": "reverse of the chlorination of a saturated carbon", "delta_h_ev": 1.013, "delta_g_ev": 0.979}
{"reaction": "CC#CC + CC=S → CC#CC(C)=S + methane, C", "type": "reverse of the exchange of groups with methane", "delta_h_ev": -0.308, "delta_g_ev": -0.272}
{"reaction": "CC=CC(C)=S → CC#CC(C)=S + hydrogen, [H][H]", "type": "reverse of the hydrogenation of the C#C bond to C=C", "delta_h_ev": 1.837, "delta_g_ev": 1.399}
{"reaction": "O=[N+]([O-])c1cc2cnoc2nn1 + water, O → c1cc2cnoc2nn1 + nitric acid, O[N+](=O)[O-]", "type": "reverse of the nitration of the aromatic ring with nitric acid", "delta_h_ev": 1.044, "delta_g_ev": 0.989}
{"reaction": "Clc1cnnc2oncc12 + hydrogen chloride, Cl → c1cc2cnoc2nn1 + chlorine, ClCl", "type": "reverse of the chlorination of the aromatic ring", "delta_h_ev": 1.206, "delta_g_ev": 1.187}
{"reaction": "O=[N+]([O-])c1noc2nnccc12 + water, O → c1cc2cnoc2nn1 + nitric acid, O[N+](=O)[O-]", "type": "reverse of the nitration of the aromatic ring with nitric acid", "delta_h_ev": 0.856, "delta_g_ev": 0.804}
{"reaction": "Clc1cc2cnoc2nn1 + hydrogen chloride, Cl → c1cc2cnoc2nn1 + chlorine, ClCl", "type": "reverse of the chlorination of the aromatic ring", "delta_h_ev": 1.188, "delta_g_ev": 1.168}
{"reaction": "O=CC(CO)CC1CCC1 + hydrogen, [H][H] → OCC(CO)CC1CCC1", "type": "reverse of the loss of hydrogen from the alcohol", "delta_h_ev": -0.707, "delta_g_ev": -0.331}
{"reaction": "C=C(CO)CC1CCC1 + water, O → OCC(CO)CC1CCC1", "type": "reverse of the loss of water", "delta_h_ev": -0.350, "delta_g_ev": 0.150}
{"reaction": "OCC(CC1CCC1)C(O)Cl + hydrogen chloride, Cl → OCC(CO)CC1CCC1 + chlorine, ClCl", "type": "reverse of the chlorination of a saturated carbon", "delta_h_ev": 1.524, "delta_g_ev": 1.461}
{"reaction": "ethylcyclobutane, CCC1CCC1 + OCCCO → OCC(CO)CC1CCC1 + methane, C", "type": "reverse of the exchange of groups with methane", "delta_h_ev": -0.160, "delta_g_ev": -0.065}